Isomers, calculated (gas phase, 298.15 K):

C5H11NOS (±1.5 kJ/mol):

isomer	relative enthalpy (kJ/mol)
CC(=O)CSCCN	0
CSC[C@@H](N)CC=O	14
NC[C@@H]1C[C@@H](S)CO1	24
CS[C@@H]1C[C@@H](N)CO1	27
CN(C)CC(=O)CS	49
S[C@@H]1CNCCCO1	62

C8H12BrClF3NO (±1 kJ/mol):

isomer	relative enthalpy (kJ/mol)
C[C@@]1(C(F)(F)F)[C@H](NO)CCC[C@@]1(Cl)Br	0
C[C@@]1(C(F)(F)F)[C@H](NO)CCC[C@]1(Cl)Br	1
C[C@@]1(C(F)(F)F)[C@@H](NO)CCC[C@@]1(Cl)Br	2
C[C@@]1(C(F)(F)F)[C@@H](NO)CCC[C@]1(Cl)Br	2

C9H14NO2PSi (±3 kJ/mol):

isomer	relative enthalpy (kJ/mol)
CP(C)[SiH2]Cc1ccc([N+](=O)[O-])cc1	0
CP(C)C[SiH2]c1ccc([N+](=O)[O-])cc1	3

C10H9NO (±0.9 kJ/mol):

isomer	relative enthalpy (kJ/mol)
C#CO/N=C/c1ccc(C)cc1	0
C#CO/N=C\c1ccc(C)cc1	10

C6H11NO2 (±0.8 kJ/mol):

isomer	relative enthalpy (kJ/mol)
O/N=C/[C@@H]1CCC[C@@H]1O	0
O/N=C\[C@@H]1CCC[C@H]1O	0
O/N=C/[C@@H]1CCC[C@H]1O	2
O/N=C\[C@@H]1CCC[C@@H]1O	3

C14H25NO2S (±1.2 kJ/mol):

isomer	relative enthalpy (kJ/mol)
O=C(C[C@@H]1CCCCC[C@@H]1CO)[C@H]1CN[C@@H](S)C1	0
O=C(C[C@@H]1CCCCC[C@@H]1CO)[C@@H]1CN[C@@H](S)C1	3
O=C(C[C@@H]1CCCCC[C@@H]1CO)[C@H]1CN[C@H](S)C1	5
O=C(C[C@@H]1CCCCC[C@@H]1CO)[C@@H]1CN[C@H](S)C1	8